# Enthalpies of homolysis of O=Cc1cocc1O (calculated, isolated molecules, 298.15 K, machine-learned potential, ±0.5 kcal/mol)

| bond | radicals formed | enthalpy of homolysis (kcal/mol) |
| --- | --- | --- |
| O-H | [O]c1cocc1C=O + hydrogen atom, [H] | 87.7 |
| C-H | O=[C]c1cocc1O + hydrogen atom, [H] | 92.3 |
| C-C | formyl radical, [CH]=O + Oc1[c]coc1 | 111.0 |
| C-H | O=Cc1[c]occ1O + hydrogen atom, [H] | 119.0 |
| C-O | O=Cc1[c]coc1 + hydroxyl radical, [OH] | 119.2 |
| C-H | O=Cc1co[c]c1O + hydrogen atom, [H] | 122.3 |